Computed geometry (isolated molecules, Å, at the energy minimum)

33
C11H15N3O3S
H -3.1134 -0.9820 -1.6779
O -2.3190 1.6281 -0.9557
H 3.3131 1.4282 1.8365
H 0.4576 1.8556 -0.5038
H 0.9853 -2.0094 -0.7417
C 3.7287 1.0910 -0.1564
C -2.9910 -1.5446 1.5458
H 2.9187 2.3636 -1.4844
S 1.6661 -1.0371 1.3649
C 1.8681 0.6235 -1.5506
H -2.7539 -1.5426 2.5944
H -4.8649 -2.8223 -0.6652
H 1.3821 0.8805 -2.4918
H -0.6083 -0.3535 -1.3987
C 0.8833 0.8546 -0.3953
O -3.9774 -2.3829 1.1506
H -1.0159 0.2213 1.5695
C -1.3655 0.1142 0.5455
N 2.8485 1.4775 0.9406
C -0.2013 -0.2223 -0.3936
C -3.2192 -1.3165 -0.6617
C -4.1046 -2.2271 -0.1954
H 2.1375 -0.4330 -1.6025
N 3.1128 1.3701 -1.4319
C 0.4703 -1.5171 0.0798
N -1.8824 1.4857 0.1755
H 0.9770 1.2477 1.7331
H 4.6520 1.6578 -0.0616
H -0.2506 -2.2156 0.4993
O -1.8056 2.3635 1.0196
H 3.9656 0.0209 -0.1359
C -2.4847 -0.8640 0.4866
C 1.5911 0.7860 0.9622
SMILES: O=[N+]([O-])[C@@H](c1ccoc1)[C@@H]1CS[C@H]2NCNC[C@@H]12